## Heats of reaction (computed, isolated molecules, 298.15 K, from a machine-learned potential, ±2 kJ/mol)

reaction,reaction enthalpy (kJ/mol)
CN(C)C=CCCl + Br → CN(C)C(Br)CCCl,-80
CN(C)C=CCCl + Br → CN(C)CC(Br)CCl,-46
CN(C)C=CCCl + BrBr → CN(C)C(Br)C(Br)CCl,-109
CN(C)C=CCCl + Cl → CN(C)CC(Cl)CCl,-37
CN(C)C=CCO + C → C=CN(C)C + CCO,18
CN(C)C=CCO + Cl → CN(C)C(Cl)CCO,-68
CN(C)C=CCO + ClCl → CN(C=CCO)CCl + Cl,-139
CN(C)C=CCO + BrBr → CN(C)C(Br)C(Br)CO,-128
CN(C)C=CCl + Br → CN(C)C(Br)CCl,-86
CN(C)C=CCl + Cl → CN(C)CC(Cl)Cl,-34
CN(C)C=CCl + BrBr → CN(C)C(Br)C(Cl)Br,-105
CN(C)C=CCl + C=CC=C → CN(C)C1CC=CCC1Cl,-152
CN(C)C=CF + Cl → CN(C)C(Cl)CF,-76
CN(C)C=CF + Br → CN(C)CC(F)Br,-63
CN(C)C=CF + Br → CN(C)C(Br)CF,-83
CN(C)C=CF + [H][H] → CN(C)CCF,-115
CN(C)C=CN + O → CN(C)CC(N)O,-50
CN(C)C=CN + BrBr → CN(C)C(Br)C(N)Br,-125
CN(C)C=CN + ClCl → CN(C=CN)CCl + Cl,-135
CN(C)C=CN + Cl → CN(C)C(Cl)CN,-61
CN(C)C=CP(=O)(O)O + Br → CN(C)C(Br)CP(=O)(O)O,-68
CN(C)C=CP(=O)(O)O + Br → CN(C)CC(Br)P(=O)(O)O,-39
CN(C)C=CP(=O)(O)O + C=CC=C → CN(C)C1CC=CCC1P(=O)(O)O,-143
CN(C)C=CP(=O)(O)O + [H][H] → CN(C)CCP(=O)(O)O,-107